## Heats of reaction (calculated, gas phase, 298.15 K, from a machine-learned potential, ±0.6 kcal/mol)

reaction	type	ΔH (kcal/mol)	ΔG (kcal/mol)
CCOC1CC(Cl)N1 + Cl = CCOC1CCN1 + ClCl	reverse of the chlorination of a saturated carbon	34.5	34.0
CCOC1NCC1Cl + Cl = CCOC1CCN1 + ClCl	reverse of the chlorination of a saturated carbon	28.7	27.9
CC + COC1CCN1 = CCOC1CCN1 + C	reverse of the exchange of groups with methane	-5.8	-5.3
C=[N+]=[N-] + CC1CCCC1C = CC1CCCC1C=[N+]=[N-] + C	reverse of the exchange of groups with methane	-3.4	-2.7
CC1CCCC1(Cl)C=[N+]=[N-] + Cl = CC1CCCC1C=[N+]=[N-] + ClCl	reverse of the chlorination of a saturated carbon	33.1	31.7
CC1CCC(Cl)C1C=[N+]=[N-] + Cl = CC1CCCC1C=[N+]=[N-] + ClCl	reverse of the chlorination of a saturated carbon	31.5	30.4
CC1CCCC1CO + N#N = CC1CCCC1C=[N+]=[N-] + O	reverse of the exchange of diazo nitrogen for water	56.1	55.2
CC(=O)NCC(=O)O + Cl = CC(=O)NCC(=O)Cl + O	reverse of the hydrolysis of the acyl chloride	10.4	9.7
O=C(Cl)CNC(=O)CCl + Cl = CC(=O)NCC(=O)Cl + ClCl	reverse of the chlorination of a saturated carbon	26.3	25.2
CC + O=CNCC(=O)Cl = CC(=O)NCC(=O)Cl + C	reverse of the exchange of groups with methane	-9.3	-9.0
CC(=O)NC(Cl)C(=O)Cl + Cl = CC(=O)NCC(=O)Cl + ClCl	reverse of the chlorination of a saturated carbon	26.0	25.4
O=[N+]([O-])c1coc(CCO)c1 + O = OCCc1ccco1 + O[N+](=O)[O-]	reverse of the nitration of the aromatic ring with nitric acid	27.0	25.8
OCCc1ccc(Cl)o1 + Cl = OCCc1ccco1 + ClCl	reverse of the chlorination of the aromatic ring	26.5	26.0
O=[N+]([O-])c1ccc(CCO)o1 + O = OCCc1ccco1 + O[N+](=O)[O-]	reverse of the nitration of the aromatic ring with nitric acid	25.6	24.3
O=CCc1ccco1 + [H][H] = OCCc1ccco1	reverse of the loss of hydrogen from the alcohol	-19.1	-9.9
CC1(S)OCC(Cl)O1 + Cl = CC1(S)OCCO1 + ClCl	reverse of the chlorination of a saturated carbon	32.0	31.2
SC1(CCl)OCCO1 + Cl = CC1(S)OCCO1 + ClCl	reverse of the chlorination of a saturated carbon	25.8	25.3
CC=COC + Cl = CCC(Cl)OC	reverse of the loss of hydrogen chloride	-16.6	-6.2
CCC(O)OC + Cl = CCC(Cl)OC + O	reverse of the exchange of chlorine for hydroxyl	-1.3	-1.8
CCC + COCCl = CCC(Cl)OC + C	reverse of the exchange of groups with methane	-8.3	-6.7
COC(Cl)CCCl + Cl = CCC(Cl)OC + ClCl	reverse of the chlorination of a saturated carbon	28.7	28.1
ClCCC1NCCN1 = C=CC1NCCN1 + Cl	reverse of the addition of hydrogen chloride to the C=C bond	15.6	5.4
CCC1NCCN1 = C=CC1NCCN1 + [H][H]	reverse of the hydrogenation of the C=C bond	31.2	22.8
C=C + CC1NCCN1 = C=CC1NCCN1 + C	reverse of the exchange of groups with methane	-3.6	-2.6
CC(Br)C1NCCN1 = C=CC1NCCN1 + Br	reverse of the addition of hydrogen bromide to the C=C bond	21.5	10.7
CS(=O)(=O)c1nc([N+](=O)[O-])co1 + O = CS(=O)(=O)c1ncco1 + O[N+](=O)[O-]	reverse of the nitration of the aromatic ring with nitric acid	22.4	21.1
CS(=O)(=O)c1nc(Cl)co1 + Cl = CS(=O)(=O)c1ncco1 + ClCl	reverse of the chlorination of the aromatic ring	25.3	24.8
CS(=O)(=O)c1ncc(Cl)o1 + Cl = CS(=O)(=O)c1ncco1 + ClCl	reverse of the chlorination of the aromatic ring	24.4	23.9
O=S(=O)(CCl)c1ncco1 + Cl = CS(=O)(=O)c1ncco1 + ClCl	reverse of the chlorination of a saturated carbon	21.7	21.1